# Calculated reaction enthalpies from bond strengths (isolated molecules, 298.15 K, bond dissociation enthalpies in kJ/mol, ±2 kJ/mol)

Cc1ccc(CN)nn1 + [H][H] -> C + NCc1cccnn1: ΔH -33.0 kJ/mol
  broken: C-C in Cc1ccc(CN)nn1 424.7, H-H in [H][H] 435.4
  formed: C-H in C 438.0, C-H in NCc1cccnn1 455.1